## Conformers, computed (gas phase, atoms numbered as in the SMILES, hydrogens last, ±0.4 kJ/mol)

### COC/C=C/c1cccc(OC)c1

conformer	shape	energy above the lowest (kJ/mol)
1	C1-O2-C3-C4 70°; O2-C3-C4-C5 -122°; C4-C5-C6-C7 -174°; C9-C10-O11-C12 -180°	0.0
2	C1-O2-C3-C4 -68°; O2-C3-C4-C5 123°; C4-C5-C6-C7 -9°; C9-C10-O11-C12 0°	0.7
3	C1-O2-C3-C4 -70°; O2-C3-C4-C5 121°; C4-C5-C6-C7 -176°; C9-C10-O11-C12 1°	1.3
4	C1-O2-C3-C4 -69°; O2-C3-C4-C5 123°; C4-C5-C6-C7 -10°; C9-C10-O11-C12 180°	1.5
5	C1-O2-C3-C4 180°; O2-C3-C4-C5 0°; C4-C5-C6-C7 -10°; C9-C10-O11-C12 0°	2.0

### COC/C=C\c1cccc(OC)c1

conformer	shape	energy above the lowest (kJ/mol)
1	C1-O2-C3-C4 -176°; O2-C3-C4-C5 -95°; C4-C5-C6-C7 -143°; C9-C10-O11-C12 -178°	0.0
2	C1-O2-C3-C4 179°; O2-C3-C4-C5 -95°; C4-C5-C6-C7 -145°; C9-C10-O11-C12 0°	2.7
3	C1-O2-C3-C4 -179°; O2-C3-C4-C5 -148°; C4-C5-C6-C7 147°; C9-C10-O11-C12 -1°	3.3
4	C1-O2-C3-C4 -180°; O2-C3-C4-C5 -97°; C4-C5-C6-C7 38°; C9-C10-O11-C12 0°	3.5
5	C1-O2-C3-C4 72°; O2-C3-C4-C5 -140°; C4-C5-C6-C7 144°; C9-C10-O11-C12 -1°	3.9

### CS[C@H]1CC[C@](NO)(P(C)C)C1

conformer	shape	energy above the lowest (kJ/mol)
1	C1-S2-C3-C4 180°; C5-C6-N7-O8 63°; C6-N7-O8-H22 -126°; C5-C6-P9-C10 -59°	0.0
2	C1-S2-C3-C4 68°; C5-C6-N7-O8 62°; C6-N7-O8-H22 -127°; C5-C6-P9-C10 -59°	0.0
3	C1-S2-C3-C4 178°; C5-C6-N7-O8 47°; C6-N7-O8-H22 126°; C5-C6-P9-C10 -173°	1.6
4	C1-S2-C3-C4 175°; C5-C6-N7-O8 -44°; C6-N7-O8-H22 -109°; C5-C6-P9-C10 -57°	2.1
5	C1-S2-C3-C4 -55°; C5-C6-N7-O8 49°; C6-N7-O8-H22 130°; C5-C6-P9-C10 -172°	3.0